**Effects of one substituent, computed (gas phase, 298.15 K)**

Bond dissociation enthalpy (±0.6 kcal/mol)

substituent: molecule, product, bond dissociation enthalpy (kcal/mol)
tert-butyl: CSc1ccc(C(C)(C)C)nn1, CSc1[c]cc(C(C)(C)C)nn1 + [H], 111.0
isopropyl: CSc1ccc(C(C)C)nn1, CSc1[c]cc(C(C)C)nn1 + [H], 111.2
dimethylamino: CSc1ccc(N(C)C)nn1, CSc1[c]cc(N(C)C)nn1 + [H], 111.2
ethyl: CCc1ccc(SC)nn1, CCc1c[c]c(SC)nn1 + [H], 111.3
methyl: CSc1ccc(C)nn1, CSc1[c]cc(C)nn1 + [H], 111.3
cyclopropyl: CSc1ccc(C2CC2)nn1, CSc1[c]cc(C2CC2)nn1 + [H], 111.4
aminomethyl: CSc1ccc(CN)nn1, CSc1[c]cc(CN)nn1 + [H], 111.4
phenyl: CSc1ccc(-c2ccccc2)nn1, CSc1[c]cc(-c2ccccc2)nn1 + [H], 111.4
H: CSc1cccnn1, CSc1[c]ccnn1 + [H], 111.4
benzyl: CSc1ccc(Cc2ccccc2)nn1, CSc1[c]cc(Cc2ccccc2)nn1 + [H], 111.4
vinyl: C=Cc1ccc(SC)nn1, C=Cc1c[c]c(SC)nn1 + [H], 111.5
ethynyl: C#Cc1ccc(SC)nn1, C#Cc1c[c]c(SC)nn1 + [H], 111.7
amino: CSc1ccc(N)nn1, CSc1[c]cc(N)nn1 + [H], 111.7
methylthio: CSc1ccc(SC)nn1, CSc1[c]cc(SC)nn1 + [H], 111.8
acetyl: CSc1ccc(C(C)=O)nn1, CSc1[c]cc(C(C)=O)nn1 + [H], 111.8
bromo: CSc1ccc(Br)nn1, CSc1[c]cc(Br)nn1 + [H], 111.8
mercapto: CSc1ccc(S)nn1, CSc1[c]cc(S)nn1 + [H], 111.9
methoxycarbonyl: COC(=O)c1ccc(SC)nn1, COC(=O)c1c[c]c(SC)nn1 + [H], 111.9
methoxy: COc1ccc(SC)nn1, COc1c[c]c(SC)nn1 + [H], 111.9
chloro: CSc1ccc(Cl)nn1, CSc1[c]cc(Cl)nn1 + [H], 112.0
formyl: CSc1ccc(C=O)nn1, CSc1[c]cc(C=O)nn1 + [H], 112.0
hydroxymethyl: CSc1ccc(CO)nn1, CSc1[c]cc(CO)nn1 + [H], 112.1
acetoxy: CSc1ccc(OC(C)=O)nn1, CSc1[c]cc(OC(C)=O)nn1 + [H], 112.2
trifluoromethyl: CSc1ccc(C(F)(F)F)nn1, CSc1[c]cc(C(F)(F)F)nn1 + [H], 112.2
carbamoyl: CSc1ccc(C(N)=O)nn1, CSc1[c]cc(C(N)=O)nn1 + [H], 112.2
acetamido: CSc1ccc(NC(C)=O)nn1, CSc1[c]cc(NC(C)=O)nn1 + [H], 112.2
hydroxy: CSc1ccc(O)nn1, CSc1[c]cc(O)nn1 + [H], 112.2
cyano: CSc1ccc(C#N)nn1, CSc1[c]cc(C#N)nn1 + [H], 112.3
fluoro: CSc1ccc(F)nn1, CSc1[c]cc(F)nn1 + [H], 112.3
methylsulfonyl: CSc1ccc(S(C)(=O)=O)nn1, CSc1[c]cc(S(C)(=O)=O)nn1 + [H], 112.4
carboxy: CSc1ccc(C(=O)O)nn1, CSc1[c]cc(C(=O)O)nn1 + [H], 112.7
nitro: CSc1ccc([N+](=O)[O-])nn1, CSc1[c]cc([N+](=O)[O-])nn1 + [H], 112.8

Deprotonation enthalpy (±0.5 kcal/mol)

substituent: molecule, product, deprotonation enthalpy (kcal/mol)
carbamoyl: NC(=O)CNCC=O, NC(=O)CN[CH-]C=O, 343.6
acetamido: CC(=O)NCNCC=O, CC(=O)NCN[CH-]C=O, 345.6
carboxy: O=CCNCC(=O)O, O=C[CH-]NCC(=O)O, 345.7
methylsulfonyl: CS(=O)(=O)CNCC=O, CS(=O)(=O)CN[CH-]C=O, 348.9
hydroxy: O=CCNCO, O=C[CH-]NCO, 349.6
hydroxymethyl: O=CCNCCO, O=C[CH-]NCCO, 350.1
cyano: N#CCNCC=O, N#CCN[CH-]C=O, 350.4
nitro: O=CCNC[N+](=O)[O-], O=C[CH-]NC[N+](=O)[O-], 352.0
trifluoromethyl: O=CCNCC(F)(F)F, O=C[CH-]NCC(F)(F)F, 353.6
aminomethyl: NCCNCC=O, NCCN[CH-]C=O, 354.2
methylthio: CSCNCC=O, CSCN[CH-]C=O, 355.9
acetyl: CC(=O)CNCC=O, CC(=O)CN[CH-]C=O, 355.9
acetoxy: CC(=O)OCNCC=O, CC(=O)OCN[CH-]C=O, 356.0
mercapto: O=CCNCS, O=C[CH-]NCS, 356.4
benzyl: O=CCNCCc1ccccc1, O=C[CH-]NCCc1ccccc1, 357.2
methoxycarbonyl: COC(=O)CNCC=O, COC(=O)CN[CH-]C=O, 357.9
amino: NCNCC=O, NCN[CH-]C=O, 358.0
ethynyl: C#CCNCC=O, C#CCN[CH-]C=O, 358.1
phenyl: O=CCNCc1ccccc1, O=C[CH-]NCc1ccccc1, 358.3
methoxy: COCNCC=O, COCN[CH-]C=O, 358.4
fluoro: O=CCNCF, O=C[CH-]NCF, 359.0
ethyl: CCCNCC=O, CCCN[CH-]C=O, 359.6
tert-butyl: CC(C)(C)CNCC=O, CC(C)(C)CN[CH-]C=O, 360.1
vinyl: C=CCNCC=O, C=CCN[CH-]C=O, 360.3
isopropyl: CC(C)CNCC=O, CC(C)CN[CH-]C=O, 360.6
cyclopropyl: O=CCNCC1CC1, O=C[CH-]NCC1CC1, 360.7
dimethylamino: CN(C)CNCC=O, CN(C)CN[CH-]C=O, 361.0
methyl: CCNCC=O, CCN[CH-]C=O, 361.3
H: CNCC=O, CN[CH-]C=O, 361.9

Imine formation with methylamine with CN (±0.9 kcal/mol)

substituent: molecule, product, reaction enthalpy (kcal/mol)
carboxy: O=C(O)CC(=O)c1cccs1, CN=C(CC(=O)O)c1cccs1 + O, -0.9
4-(trifluoromethyl)phenyl: O=C(Cc1ccc(C(F)(F)F)cc1)c1cccs1, CN=C(Cc1ccc(C(F)(F)F)cc1)c1cccs1 + O, -0.9
4-methylphenyl: Cc1ccc(CC(=O)c2cccs2)cc1, CN=C(Cc1ccc(C)cc1)c1cccs1 + O, -0.7
chloro: O=C(CCl)c1cccs1, CN=C(CCl)c1cccs1 + O, -0.4
H: CC(=O)c1cccs1 (2-acetylthiophene), CN=C(C)c1cccs1 + O, -0.2
methylthio: CSCC(=O)c1cccs1, CN=C(CSC)c1cccs1 + O, 0.0
cyanomethyl: N#CCCC(=O)c1cccs1, CN=C(CCC#N)c1cccs1 + O, 0.9